Conformers of N#C[C@@H](COC(F)(F)F)C(F)(F)F (calculated, gas phase, atoms numbered as in the SMILES, hydrogens last, ±0.1 kcal/mol)

| conformer | shape | relative energy (kcal/mol) |
| --- | --- | --- |
| 1 | C2-C3-C4-O5 -67°; C3-C4-O5-C6 176°; C4-O5-C6-F7 60°; C2-C3-C10-F11 56° | 0.00 |
| 2 | C2-C3-C4-O5 -62°; C3-C4-O5-C6 -99°; C4-O5-C6-F7 176°; C2-C3-C10-F11 57° | 0.34 |
| 3 | C2-C3-C4-O5 -164°; C3-C4-O5-C6 -168°; C4-O5-C6-F7 63°; C2-C3-C10-F11 54° | 0.62 |
| 4 | C2-C3-C4-O5 59°; C3-C4-O5-C6 -171°; C4-O5-C6-F7 61°; C2-C3-C10-F11 63° | 0.92 |
| 5 | C2-C3-C4-O5 -99°; C3-C4-O5-C6 80°; C4-O5-C6-F7 53°; C2-C3-C10-F11 -67° | 2.14 |